## Bond dissociation enthalpy by substituent (computed, isolated molecules, 298.15 K, machine-learned potential, ±0.6 kcal/mol)

substituent	molecule	product	bond dissociation enthalpy (kcal/mol)
nitro	CNS(=O)(=O)c1cccc([N+](=O)[O-])c1	CN[S](=O)=O + O=[N+]([O-])c1c[c]ccc1	83.1
cyano	CNS(=O)(=O)c1cccc(C#N)c1	CN[S](=O)=O + N#Cc1c[c]ccc1	83.2
bromo	CNS(=O)(=O)c1cccc(Br)c1	CN[S](=O)=O + Brc1c[c]ccc1	84.2
trifluoromethyl	CNS(=O)(=O)c1cccc(C(F)(F)F)c1	CN[S](=O)=O + FC(F)(F)c1c[c]ccc1	84.3
fluoro	CNS(=O)(=O)c1cccc(F)c1	CN[S](=O)=O + Fc1c[c]ccc1	84.3
acetyl	CNS(=O)(=O)c1cccc(C(C)=O)c1	CN[S](=O)=O + CC(=O)c1c[c]ccc1	84.7
mercapto	CNS(=O)(=O)c1cccc(S)c1	CN[S](=O)=O + Sc1c[c]ccc1	84.8
hydroxy	CNS(=O)(=O)c1cccc(O)c1	CN[S](=O)=O + Oc1c[c]ccc1	85.1
methyl	CNS(=O)(=O)c1cccc(C)c1	CN[S](=O)=O + Cc1c[c]ccc1	85.2
methoxy	CNS(=O)(=O)c1cccc(OC)c1	CN[S](=O)=O + COc1c[c]ccc1	85.3
aminomethyl	CNS(=O)(=O)c1cccc(CN)c1	CN[S](=O)=O + NCc1c[c]ccc1	85.4
acetoxy	CNS(=O)(=O)c1cccc(OC(C)=O)c1	CN[S](=O)=O + CC(=O)Oc1c[c]ccc1	85.8

substituent	molecule	product	bond dissociation enthalpy (kcal/mol)
methoxy	COCOC(=O)COS(C)(=O)=O	COCO[C]=O + [CH2]OS(C)(=O)=O	90.5
cyclopropyl	CS(=O)(=O)OCC(=O)OCC1CC1	[CH2]OS(C)(=O)=O + O=[C]OCC1CC1	91.9
H	COC(=O)COS(C)(=O)=O	CO[C]=O + [CH2]OS(C)(=O)=O	92.1
ethynyl	C#CCOC(=O)COS(C)(=O)=O	C#CCO[C]=O + [CH2]OS(C)(=O)=O	92.2
vinyl	C=CCOC(=O)COS(C)(=O)=O	C=CCO[C]=O + [CH2]OS(C)(=O)=O	92.3
hydroxymethyl	CS(=O)(=O)OCC(=O)OCCO	[CH2]OS(C)(=O)=O + O=[C]OCCO	92.5
benzyl	CS(=O)(=O)OCC(=O)OCCc1ccccc1	[CH2]OS(C)(=O)=O + O=[C]OCCc1ccccc1	93.2
acetyl	CC(=O)COC(=O)COS(C)(=O)=O	CC(=O)CO[C]=O + [CH2]OS(C)(=O)=O	93.7

substituent	molecule	product	bond dissociation enthalpy (kcal/mol)
trimethylsilyl	CC(C)(C)c1ccc([Si](C)(C)C)cc1	CC(C)(C)c1[c]cc([Si](C)(C)C)cc1 + [H]	110.8
silyl	CC(C)(C)c1ccc([SiH3])cc1	CC(C)(C)c1[c]cc([SiH3])cc1 + [H]	111.1
aminomethyl	CC(C)(C)c1ccc(CN)cc1	CC(C)(C)c1[c]cc(CN)cc1 + [H]	111.1
amino	CC(C)(C)c1ccc(N)cc1	CC(C)(C)c1[c]cc(N)cc1 + [H]	111.1
cyclopropyl	CC(C)(C)c1ccc(C2CC2)cc1	CC(C)(C)c1[c]cc(C2CC2)cc1 + [H]	111.2
H	tert-butylbenzene, CC(C)(C)c1ccccc1	CC(C)(C)c1[c]cccc1 + [H]	111.2
hydroxy	CC(C)(C)c1ccc(O)cc1	CC(C)(C)c1[c]cc(O)cc1 + [H]	111.3
acetamido	CC(=O)Nc1ccc(C(C)(C)C)cc1	CC(=O)Nc1c[c]c(C(C)(C)C)cc1 + [H]	111.4
chloro	CC(C)(C)c1ccc(Cl)cc1	CC(C)(C)c1[c]cc(Cl)cc1 + [H]	111.5
ethynyl	C#Cc1ccc(C(C)(C)C)cc1	C#Cc1c[c]c(C(C)(C)C)cc1 + [H]	111.5
carboxy	CC(C)(C)c1ccc(C(=O)O)cc1	CC(C)(C)c1[c]cc(C(=O)O)cc1 + [H]	111.7
methylsulfonyl	CC(C)(C)c1ccc(S(C)(=O)=O)cc1	CC(C)(C)c1[c]cc(S(C)(=O)=O)cc1 + [H]	111.8